Calculated enthalpies of isomers (gas phase, 298.15 K)

C11H19N (±0.01 eV):

| isomer | ΔH relative to the lowest isomer listed (eV) |
| --- | --- |
| CC(C)[C@@H]1C=C[C@H](N(C)C)C=C1 | 0.000 |
| CC(C)[C@@H]1C=C[C@@H](N(C)C)C=C1 | 0.006 |

C5H4N2 (±0.014 eV):

| isomer | ΔH relative to the lowest isomer listed (eV) |
| --- | --- |
| C/C(C#N)=C\C#N | 0.000 |
| N#C/C=C/CC#N | 0.111 |

C8H7F3O2 (±0.01 eV):

| isomer | ΔH relative to the lowest isomer listed (eV) |
| --- | --- |
| CC#C[C@H]1COC(=O)[C@@H]1C(F)(F)F | 0.000 |
| CC#C[C@H]1COC(=O)[C@H]1C(F)(F)F | 0.079 |

C9H17NOS (±0.01 eV):

| isomer | ΔH relative to the lowest isomer listed (eV) |
| --- | --- |
| CS[C@]1(NC(C)=O)CC[C@@H](C)C1 | 0.000 |
| CS[C@]1(NC(C)=O)CC[C@H](C)C1 | 0.000 |

C15H20ClN4P (±0.013 eV):

| isomer | ΔH relative to the lowest isomer listed (eV) |
| --- | --- |
| C[C@H](NCCl)c1cccc(/C=N/c2cn[nH]c2)c1P(C)C | 0.000 |
| C[C@H](NCCl)c1cccc(/C=N\c2cn[nH]c2)c1P(C)C | 0.130 |

C15H25NO5S2 (±0.014 eV):

| isomer | ΔH relative to the lowest isomer listed (eV) |
| --- | --- |
| C#CCC(=O)[C@H]1C[C@@H](O)[C@H](OC)C[C@H](S(C)(=O)=O)[C@H](S)[C@H]1CN | 0.000 |
| C#CCC(=O)[C@H]1C[C@H](O)[C@H](OC)C[C@@H](S(C)(=O)=O)[C@@H](S)[C@H]1CN | 0.192 |
| C#CCC(=O)[C@H]1C[C@H](O)[C@H](OC)C[C@@H](S(C)(=O)=O)[C@@H](S)[C@@H]1CN | 0.215 |
| C#CCC(=O)[C@H]1C[C@H](O)[C@H](OC)C[C@@H](S(C)(=O)=O)[C@H](S)[C@H]1CN | 0.263 |

C8H13NO3 (±0.02 eV):

| isomer | ΔH relative to the lowest isomer listed (eV) |
| --- | --- |
| NC(=O)[C@H]1CCC(=O)[C@@H](CO)C1 | 0.000 |
| NC(=O)[C@H]1C[C@@H](CO)CCC1=O | 0.028 |
| CC(=O)O[C@H]1CCC(=O)[C@H](N)C1 | 0.128 |
| CC(=O)O[C@H]1C[C@H](N)CCC1=O | 0.216 |
| CO[C@H]1CCC(=O)[C@H](C(N)=O)C1 | 0.346 |
| COC(=O)[C@H]1CCC(=O)[C@H](N)C1 | 0.365 |
| COC(=O)[C@H]1C[C@@H](N)CCC1=O | 0.391 |
| CC[C@H]1CCC(=O)[C@H]([N+](=O)[O-])C1 | 3.129 |

C7H9FO (±0.008 eV):

| isomer | ΔH relative to the lowest isomer listed (eV) |
| --- | --- |
| O=C[C@H](/C=C\F)C1CC1 | 0.000 |
| O=C[C@H](/C=C/F)C1CC1 | 0.028 |